Calculated conformers (isolated molecules, atoms numbered as in the SMILES, hydrogens last, ±0.004 eV):

CN/C=C\c1nc(O)[nH]c1C

{"conformer": "1", "shape": "C1-N2-C3-C4 153°; C3-C4-C5-N6 -2°; N6-C7-O8-H18 0°; hydrogen bond N2-H···N6 2.07 Å", "delta_e_ev": 0.000}
{"conformer": "2", "shape": "C1-N2-C3-C4 -147°; C3-C4-C5-N6 133°; N6-C7-O8-H18 0°", "delta_e_ev": 0.165}
{"conformer": "3", "shape": "C1-N2-C3-C4 -36°; C3-C4-C5-N6 138°; N6-C7-O8-H18 0°", "delta_e_ev": 0.261}

C=C(C)/C=C/CC=O

{"conformer": "1", "shape": "C1-C2-C4-C5 -179°; C4-C5-C6-C7 109°; C5-C6-C7-O8 115°", "delta_e_ev": 0.000}
{"conformer": "2", "shape": "C1-C2-C4-C5 180°; C4-C5-C6-C7 114°; C5-C6-C7-O8 -130°", "delta_e_ev": 0.019}
{"conformer": "3", "shape": "C1-C2-C4-C5 -180°; C4-C5-C6-C7 -25°; C5-C6-C7-O8 120°", "delta_e_ev": 0.038}
{"conformer": "4", "shape": "C1-C2-C4-C5 39°; C4-C5-C6-C7 109°; C5-C6-C7-O8 116°", "delta_e_ev": 0.130}
{"conformer": "5", "shape": "C1-C2-C4-C5 -38°; C4-C5-C6-C7 115°; C5-C6-C7-O8 -130°", "delta_e_ev": 0.144}

18
C=C(C)/C=C/CC=O conformer 1, 0.000 eV
C -2.3905 -1.1301 -0.9598
C -1.0772 -0.8930 -0.8288
C -0.0475 -1.8081 -1.4206
C -0.6287 0.2847 -0.0893
C 0.6498 0.6371 0.1000
C 1.0745 1.8378 0.8920
C 1.7057 1.3953 2.1905
O 2.8597 1.5833 2.4851
H -3.1231 -0.4625 -0.5270
H -2.7557 -1.9923 -1.4992
H 0.5885 -1.2744 -2.1278
H -0.5227 -2.6354 -1.9418
H 0.6017 -2.2161 -0.6449
H -1.4116 0.9139 0.3231
H 1.4457 0.0230 -0.3044
H 1.8001 2.4432 0.3509
H 0.1996 2.4473 1.1293
H 1.0315 0.8463 2.8728

18
C=C(C)/C=C/CC=O conformer 2, 0.019 eV
C 2.2349 -1.1403 1.3098
C 1.1055 -1.0562 0.5918
C 0.5996 -2.2126 -0.2180
C 0.3424 0.1899 0.5900
C -0.7958 0.3941 -0.0854
C -1.5402 1.6947 -0.0752
C -1.5310 2.3357 -1.4412
O -1.2248 3.4829 -1.6497
H 2.8230 -2.0466 1.3285
H 2.5905 -0.2995 1.8895
H -0.3887 -2.5242 0.1221
H 0.5109 -1.9423 -1.2708
H 1.2742 -3.0616 -0.1378
H 0.7459 0.9979 1.1920
H -1.2092 -0.4021 -0.6943
H -1.1201 2.3973 0.6414
H -2.5897 1.5185 0.1841
H -1.8273 1.6744 -2.2768

18
C=C(C)/C=C/CC=O conformer 3, 0.038 eV
C 1.0617 0.2732 -2.3970
C 0.1119 0.4265 -1.4631
C -1.2122 1.0537 -1.7825
C 0.3656 -0.0242 -0.0961
C -0.5045 0.0754 0.9181
C -0.2183 -0.3831 2.3212
C 0.8359 -1.4544 2.3646
O 1.8816 -1.3600 2.9594
H 0.9056 0.5973 -3.4160
H 2.0133 -0.1799 -2.1553
H -1.3817 1.9396 -1.1693
H -1.2551 1.3470 -2.8285
H -2.0305 0.3601 -1.5850
H 1.3446 -0.4593 0.0802
H -1.4764 0.5202 0.7450
H -1.1302 -0.8073 2.7514
H 0.0939 0.4449 2.9586
H 0.5948 -2.3698 1.7943

18
C=C(C)/C=C/CC=O conformer 4, 0.130 eV
C 0.9936 -1.0498 -1.7720
C 1.1950 -0.8871 -0.4594
C 2.3055 -1.5824 0.2733
C 0.3494 0.0035 0.3520
C -0.9734 0.1399 0.2127
C -1.8067 1.0921 1.0172
C -2.2638 2.2342 0.1408
O -3.4154 2.4646 -0.1328
H 0.2188 -0.5050 -2.2926
H 1.6118 -1.7221 -2.3501
H 2.9050 -2.1888 -0.4016
H 1.9067 -2.2254 1.0588
H 2.9595 -0.8548 0.7568
H 0.8489 0.5540 1.1449
H -1.4912 -0.4477 -0.5376
H -1.2051 1.5090 1.8282
H -2.6891 0.6083 1.4331
H -1.4497 2.8576 -0.2718

CC(C)/C=C/C=C/C=C/F

{"conformer": "1", "shape": "C1-C2-C4-C5 -118°; C4-C5-C6-C7 -180°; C6-C7-C8-C9 -180°", "delta_e_ev": 0.000}
{"conformer": "2", "shape": "C1-C2-C4-C5 3°; C4-C5-C6-C7 -180°; C6-C7-C8-C9 -180°", "delta_e_ev": 0.012}
{"conformer": "3", "shape": "C1-C2-C4-C5 -117°; C4-C5-C6-C7 -179°; C6-C7-C8-C9 36°", "delta_e_ev": 0.128}
{"conformer": "4", "shape": "C1-C2-C4-C5 -120°; C4-C5-C6-C7 30°; C6-C7-C8-C9 -179°", "delta_e_ev": 0.134}
{"conformer": "5", "shape": "C1-C2-C4-C5 -122°; C4-C5-C6-C7 -34°; C6-C7-C8-C9 -38°", "delta_e_ev": 0.251}